# Electron affinities of radicals (computed, isolated molecules, 298.15 K, ±0.5 kcal/mol)

radical	anion	electron affinity (kcal/mol)
CP(C)[N]C(=O)N[N+](=O)[O-]	CP(C)[N-]C(=O)N[N+](=O)[O-]	69.9